Calculated conformers (isolated molecules, atoms numbered as in the SMILES, hydrogens last, from a machine-learned potential, ±0.1 kcal/mol):

C#CC/C=C/OC(F)(F)F:

conformer: shape | ΔE (kcal/mol)
1: C2-C3-C4-C5 1°; C4-C5-O6-C7 179°; C5-O6-C7-F8 -60° | 0.00
2: C2-C3-C4-C5 -121°; C4-C5-O6-C7 -175°; C5-O6-C7-F8 -61° | 0.94
3: C2-C3-C4-C5 0°; C4-C5-O6-C7 -1°; C5-O6-C7-F8 -180° | 1.25
4: C2-C3-C4-C5 119°; C4-C5-O6-C7 0°; C5-O6-C7-F8 -61° | 2.05

C1CC[C@H]2CC[C@@H]3CCCC[C@]23CC1:

1: C6 on C7 axial; C13 on C12 axial; C4 on C12 equatorial | 0.00
2: C6 on C7 axial; C13 on C12 axial; C4 on C12 equatorial | 1.15
3: differs in other angles | 3.68
4: differs in other angles | 4.39
5: differs in other angles | 4.63